Proton affinities (calculated, isolated molecules, 298.15 K, ±2 kJ/mol)

**Cc1ccc(C=NC(=O)CS(C)(=O)=O)cc1**

ion formed	atom	proton affinity (kJ/mol)
Cc1ccc(C=[NH+]C(=O)CS(C)(=O)=O)cc1	N	945.1
Cc1ccc(C=NC(=[OH+])CS(C)(=O)=O)cc1	O	888.9

**Cc1ccc(CC(=O)N=CCC(=O)O)cc1**

ion formed	atom	proton affinity (kJ/mol)
Cc1ccc(CC(=O)[NH+]=CCC(=O)O)cc1	N	930.4
Cc1ccc(CC(=[OH+])N=CCC(=O)O)cc1	O	901.4

**N#CC=NC(=O)CCC#N**

ion formed	atom	proton affinity (kJ/mol)
N#CC=[NH+]C(=O)CCC#N	N	806.5
N#CC=NC(=[OH+])CCC#N	O	781.4
N#CC=NC(=O)CCC#[NH+]	N	776.5
N#CCCC(=O)N=CC#[NH+]	N	773.9

**N#CC=NC(=O)CCCO**

ion formed	atom	proton affinity (kJ/mol)
N#CC=NC(=[OH+])CCCO	O	867.0
N#CC=[NH+]C(=O)CCCO	N	866.7
N#CC=NC(=O)CCC[OH2+]	O	851.6
[NH+]#CC=NC(=O)CCCO	N	771.0

**N#CCC=NC(=O)CC#N**

ion formed	atom	proton affinity (kJ/mol)
N#CCC=[NH+]C(=O)CC#N	N	826.7
N#CCC=NC(=[OH+])CC#N	O	810.0
N#CCC(=O)N=CCC#[NH+]	N	795.4

**N#CCCC(=O)N=CC(F)F**

ion formed	atom	proton affinity (kJ/mol)
N#CCCC(=O)[NH+]=CC(F)F	N	834.2
N#CCCC(=[OH+])N=CC(F)F	O	809.8
[NH+]#CCCC(=O)N=CC(F)F	N	808.2

**N#CCCC(=O)N=Cc1cccs1**

ion formed	atom	proton affinity (kJ/mol)
N#CCCC(=O)[NH+]=Cc1cccs1	N	932.0
N#CCCC(=[OH+])N=Cc1cccs1	O	880.0
[NH+]#CCCC(=O)N=Cc1cccs1	N	810.5

**N#Cc1ccc(C=NC(=O)CCN)cc1**

ion formed	atom	proton affinity (kJ/mol)
N#Cc1ccc(C=NC(=O)CC[NH3+])cc1	N	941.2
N#Cc1ccc(C=[NH+]C(=O)CCN)cc1	N	939.4
[NH+]#Cc1ccc(C=NC(=O)CCN)cc1	N	810.5